Bond dissociation enthalpy by substituent (computed, gas phase, 298.15 K, ±2 kJ/mol)

substituent	molecule	product	bond dissociation enthalpy (kJ/mol)
carboxy	O=C(O)CNC(=O)NCC1CC1	O=C(O)CNC(=O)N[CH]C1CC1 + [H]	385.3
cyano	N#CCNC(=O)NCC1CC1	N#CCNC(=O)N[CH]C1CC1 + [H]	386.6
methylsulfonyl	CS(=O)(=O)CNC(=O)NCC1CC1	CS(=O)(=O)CNC(=O)N[CH]C1CC1 + [H]	388.5
phenyl	O=C(NCc1ccccc1)NCC1CC1	O=C(N[CH]C1CC1)NCc1ccccc1 + [H]	388.8
fluoro	O=C(NCF)NCC1CC1	O=C(N[CH]C1CC1)NCF + [H]	391.3